Computed reaction enthalpies from bond strengths (gas phase, 298.15 K, bond dissociation enthalpies in kJ/mol, ±3 kJ/mol)

N#Cc1nc(S)cc(-c2ccccc2)n1 + Cl (hydrogen chloride) → N#Cc1nc(S)cc(Cl)n1 + c1ccccc1 (benzene)
Broken: C-C in N#Cc1nc(S)cc(-c2ccccc2)n1 488.5, Cl-H in Cl (hydrogen chloride) 431.1
Formed: C-Cl in N#Cc1nc(S)cc(Cl)n1 387.5, C-H in c1ccccc1 (benzene) 471.0
ΔH = 919.6 - 858.5 = 61.1 kJ/mol